**Conformers of CC(C)(C)[C@H]1CN(C(C)(C)C)CCO1 (calculated, isolated molecules, atoms numbered as in the SMILES, hydrogens last, from a machine-learned potential, ±0.4 kJ/mol)**

conformer	shape	ΔE (kJ/mol)
1	C1-C2-C5-C6 -64°; C6-N7-C8-C9 179°; C2 on C5 equatorial; C8 on N7 equatorial	0.0
2	C1-C2-C5-C6 -63°; C6-N7-C8-C9 -174°; C2 on C5 equatorial; C8 on N7 axial	23.3
3	C1-C2-C5-C6 67°; C6-N7-C8-C9 -177°	27.6
4	C1-C2-C5-C6 -178°; C6-N7-C8-C9 -54°	28.3
5	C1-C2-C5-C6 64°; C6-N7-C8-C9 73°	28.8